## Geometry (computed, gas phase, Å, at the energy minimum)

### CP(C)[C@@H]1CCC[C@@H]2CCCC[C@@H]2O1, C12H23OP

37
CP(C)[C@@H]1CCC[C@@H]2CCCC[C@@H]2O1 C12H23OP
C -1.299 0.263 3.014
P -1.856 -1.300 2.226
C -3.269 -0.647 1.254
C -0.611 -1.427 0.854
C 0.724 -1.945 1.376
C 1.854 -2.009 0.346
C 2.354 -0.630 -0.087
C 1.520 0.115 -1.141
C 1.674 1.623 -0.943
C 0.846 2.440 -1.925
C -0.623 2.049 -1.820
C -0.787 0.558 -2.084
C 0.048 -0.293 -1.137
O -0.499 -0.183 0.178
H -1.143 1.047 2.274
H -2.062 0.580 3.724
H -0.377 0.099 3.569
H -2.975 0.221 0.665
H -4.076 -0.373 1.932
H -3.642 -1.425 0.587
H -1.027 -2.169 0.156
H 0.546 -2.939 1.793
H 1.055 -1.310 2.203
H 1.551 -2.607 -0.519
H 2.686 -2.544 0.806
H 2.413 -0.007 0.810
H 3.376 -0.715 -0.462
H 1.898 -0.142 -2.138
H 2.733 1.887 -1.011
H 1.352 1.863 0.075
H 0.974 3.505 -1.729
H 1.197 2.259 -2.946
H -0.989 2.281 -0.817
H -1.227 2.621 -2.525
H -0.472 0.337 -3.108
H -1.831 0.255 -1.991
H -0.033 -1.337 -1.456

Rotational constants (GHz): 0.871, 0.465, 0.366

### CP(C)[C@@H]1CCC[C@@H]2CCCC[C@H]2O1, C12H23OP

37
CP(C)[C@@H]1CCC[C@@H]2CCCC[C@H]2O1 C12H23OP
C 1.748 -1.717 -3.025
P 0.340 -0.543 -3.133
C -1.036 -1.710 -2.802
C 0.462 0.253 -1.456
C 1.654 1.204 -1.400
C 1.636 2.183 -0.230
C 1.397 1.557 1.143
C -0.001 0.957 1.286
C -0.532 1.005 2.719
C -1.962 0.480 2.800
C -2.069 -0.930 2.229
C -1.495 -1.004 0.816
C -0.063 -0.491 0.807
O 0.584 -0.734 -0.440
H 1.682 -2.416 -3.859
H 2.691 -1.181 -3.113
H 1.730 -2.269 -2.086
H -1.164 -2.363 -3.664
H -0.840 -2.311 -1.915
H -1.964 -1.154 -2.662
H -0.476 0.812 -1.343
H 1.706 1.769 -2.334
H 2.553 0.584 -1.347
H 0.855 2.930 -0.403
H 2.583 2.727 -0.219
H 2.150 0.790 1.346
H 1.526 2.334 1.900
H -0.692 1.554 0.678
H -0.486 2.033 3.085
H 0.121 0.409 3.366
H -2.615 1.148 2.230
H -2.314 0.498 3.832
H -1.513 -1.619 2.871
H -3.107 -1.264 2.232
H -2.100 -0.402 0.131
H -1.509 -2.030 0.447
H 0.519 -1.091 1.515

Rotational constants (GHz): 0.970, 0.427, 0.328